Bonds broken and formed (computed, isolated molecules, 298.15 K, bond dissociation enthalpies in kJ/mol, ±2 kJ/mol):

Cc1nccc(C#N)n1 + hydrogen sulfide, S → Cc1nc(S)cc(C#N)n1 + hydrogen, [H][H]: ΔH 34.9 kJ/mol
  broken: C-H in Cc1nccc(C#N)n1 447.4, S-H in hydrogen sulfide, S 380.5
  formed: C-S in Cc1nc(S)cc(C#N)n1 357.6, H-H in hydrogen, [H][H] 435.4

Fc1nccc(Cl)n1 + chloromethane, CCl → Cc1cnc(F)nc1Cl + hydrogen chloride, Cl: ΔH -47.7 kJ/mol
  broken: C-H in Fc1nccc(Cl)n1 491.5, C-Cl in chloromethane, CCl 349.7
  formed: C-C in Cc1cnc(F)nc1Cl 457.8, H-Cl in hydrogen chloride, Cl 431.1

NCc1nccc(O)n1 + hydrogen sulfide, S → NCS + Oc1ccncn1: ΔH 34.0 kJ/mol
  broken: C-C in NCc1nccc(O)n1 398.8, S-H in hydrogen sulfide, S 380.5
  formed: C-S in NCS 288.9, C-H in Oc1ccncn1 456.4